**Bonds broken and formed, computed (gas phase, 298.15 K, bond dissociation enthalpies in kcal/mol, ±0.6 kcal/mol)**

COC(=O)CC=Cc1cccc(C(C)=O)c1 + bromine (BrBr) -> COC(=O)CBr + CC(=O)c1cccc(C=CBr)c1
Broken: C-C in COC(=O)CC=Cc1cccc(C(C)=O)c1 98.1, Br-Br in bromine (BrBr) 46.0
Formed: C-Br in COC(=O)CBr 62.8, C-Br in CC(=O)c1cccc(C=CBr)c1 80.8
ΔH = 144.1 - 143.6 = 0.5 kcal/mol

CC(C)(C)C(Br)CO + hydrogen peroxide (OO) -> OCC(O)Br + tert-butanol (CC(C)(C)O)
Broken: C-C in CC(C)(C)C(Br)CO 86.6, O-O in hydrogen peroxide (OO) 50.1
Formed: C-O in OCC(O)Br 99.6, C-O in tert-butanol (CC(C)(C)O) 96.1
ΔH = 136.7 - 195.7 = -59.0 kcal/mol